## Calculated heats of reaction (gas phase, 298.15 K, ±0.03 eV)

| reaction | heat of reaction (eV) |
| --- | --- |
| CC(Cl)OCOCc1ccc(N)cc1 + Cl → CCOCOCc1ccc(N)cc1 + ClCl | 1.528 |